**Geometry and vibrations of O=C(CCC(=O)[C@@]12NCC[C@@H]1OCCS[C@H]2[N+](=O)[O-])[C@H]1COCO1, C14H20N2O7S, computed (gas phase, Å, at the energy minimum)**

44
C14H20N2O7S
H -3.724 2.641 1.749
C -3.657 -1.333 -1.187
C -1.868 0.072 -0.488
H -3.821 -2.051 -1.988
N -2.710 -0.294 -1.626
O -0.168 -0.992 -1.777
H 5.093 0.599 0.984
H -3.716 -2.461 0.715
H -3.094 1.807 -0.355
O -0.195 2.103 -1.590
H 5.828 0.218 -2.633
H 2.084 0.973 -0.763
C -2.035 1.586 -0.278
C 5.183 -1.365 0.017
C -3.022 -1.942 0.059
H -2.678 2.684 3.173
C -2.441 -0.711 0.735
H -4.096 0.650 3.166
H 0.385 0.559 1.011
H 2.205 -0.726 -1.093
O -2.068 3.100 -2.052
H -2.214 -2.619 -0.224
O 2.909 -0.391 1.897
H -2.094 -0.675 -2.336
C 5.193 -0.292 -1.916
H -4.615 -0.878 -0.934
H 4.418 -2.127 -0.165
O 4.642 0.653 -1.019
C 3.110 -0.131 0.730
C 4.540 0.019 0.246
H 4.386 -0.840 -2.420
O -3.514 -0.026 1.361
C 2.014 -0.009 -0.291
C -3.207 0.701 2.536
C 0.642 -0.233 0.314
C -2.885 2.152 2.244
S -1.401 2.356 1.239
N -1.388 2.325 -1.413
H 5.826 -1.679 0.831
O 5.967 -1.163 -1.143
C -0.413 -0.396 -0.751
H -2.375 0.230 3.067
H 0.645 -1.161 0.895
H -1.669 -0.933 1.474

Vibrational wavenumbers, cm⁻¹: 12, 21, 30, 41, 48, 55, 67, 92, 96, 111, 130, 155, 170, 180, 197, 209, 217, 246, 260, 269, 298, 302, 361, 373, 393, 403, 422, 447, 452, 503, 530, 562, 615, 639, 650, 685, 700, 714, 735, 743, 756, 784, 797, 832, 850, 868, 894, 915, 926, 938, 941, 961, 961, 975, 984, 998, 1014, 1027, 1054, 1063, 1075, 1077, 1112, 1121, 1125, 1129, 1151, 1158, 1162, 1176, 1195, 1203, 1222, 1225, 1230, 1257, 1259, 1276, 1278, 1284, 1300, 1308, 1311, 1337, 1340, 1344, 1358, 1372, 1372, 1391, 1396, 1417, 1422, 1427, 1453, 1455, 1476, 1481, 1493, 1498, 1518, 1522, 1553, 1615, 1754, 1767, 2984, 3011, 3022, 3032, 3052, 3054, 3055, 3062, 3067, 3086, 3086, 3097, 3115, 3121, 3133, 3142, 3145, 3147, 3159, 3504
Zero-point energy: 927.9 kJ/mol
Entropy at 298.15 K (vibrations below 60 cm^-1 counted as 60): 667.7 J/(mol K)
Rotational constants (GHz): 0.390, 0.119, 0.119